Calculated vibrations (gas phase, harmonic)

COCC[C@H](Cl)c1ccccc1, C10H13ClO

Frequencies (harmonic, cm-1): 34, 40, 88, 102, 118, 182, 208, 235, 272, 306, 339, 405, 410, 530, 544, 582, 626, 708, 730, 777, 831, 860, 867, 920, 939, 989, 1007, 1018, 1041, 1049, 1090, 1093, 1112, 1170, 1173, 1187, 1199, 1203, 1230, 1248, 1256, 1288, 1328, 1351, 1373, 1389, 1424, 1480, 1482, 1489, 1500, 1512, 1528, 1533, 1634, 1653, 2986, 2996, 3023, 3052, 3057, 3109, 3132, 3140, 3176, 3180, 3189, 3198, 3208
Zero-point energy: 551 kJ/mol
Entropy at 298.15 K (vibrations below 60 cm^-1 counted as 60): 457.0 J/(mol K)
Rotational constants (GHz): 0.851, 0.690, 0.443

NC[C@H](O)[C@H](c1cccc(C(F)F)c1)c1ccsn1, C13H14F2N2OS

Frequencies (harmonic, cm-1): 17, 21, 26, 53, 65, 78, 116, 132, 149, 178, 233, 250, 267, 286, 318, 325, 342, 355, 436, 442, 481, 482, 516, 552, 555, 587, 622, 638, 674, 698, 720, 747, 786, 796, 850, 855, 865, 869, 895, 904, 930, 934, 967, 986, 1000, 1017, 1054, 1080, 1084, 1089, 1101, 1116, 1128, 1132, 1187, 1191, 1202, 1206, 1239, 1266, 1288, 1298, 1338, 1344, 1350, 1379, 1390, 1392, 1406, 1408, 1430, 1467, 1477, 1508, 1527, 1544, 1640, 1651, 1660, 2968, 3024, 3040, 3087, 3092, 3174, 3184, 3197, 3214, 3228, 3252, 3512, 3600, 3767
Zero-point energy: 675 kJ/mol
Entropy at 298.15 K (vibrations below 60 cm^-1 counted as 60): 569.4 J/(mol K)
Rotational constants (GHz): 0.382, 0.253, 0.187

NC[C@H](O)[C@@H](c1cccc(C(F)F)c1)c1ccsn1, C13H14F2N2OS

Frequencies (harmonic, cm-1): 17, 24, 26, 50, 63, 83, 129, 137, 158, 182, 221, 232, 245, 259, 310, 312, 341, 429, 434, 465, 479, 481, 500, 548, 559, 597, 646, 664, 678, 704, 727, 755, 785, 808, 829, 850, 858, 879, 890, 903, 932, 940, 970, 975, 1000, 1011, 1017, 1054, 1088, 1097, 1103, 1114, 1127, 1136, 1167, 1189, 1197, 1204, 1257, 1290, 1304, 1308, 1329, 1340, 1351, 1386, 1391, 1398, 1407, 1412, 1433, 1470, 1481, 1519, 1526, 1544, 1639, 1660, 1661, 2975, 3024, 3064, 3087, 3093, 3179, 3195, 3199, 3213, 3227, 3251, 3505, 3590, 3731
Zero-point energy: 676 kJ/mol
Entropy at 298.15 K (vibrations below 60 cm^-1 counted as 60): 568.0 J/(mol K)
Rotational constants (GHz): 0.386, 0.272, 0.194

OC[C@H]1SC[C@H]2CSCC[C@]2(Br)S1, C8H13BrOS3

Frequencies (harmonic, cm-1): 44, 83, 102, 125, 146, 172, 185, 200, 240, 254, 284, 297, 329, 350, 380, 393, 419, 441, 475, 482, 572, 686, 695, 730, 747, 811, 812, 822, 848, 933, 954, 991, 1002, 1031, 1058, 1067, 1087, 1099, 1149, 1170, 1189, 1204, 1213, 1239, 1252, 1271, 1292, 1311, 1339, 1342, 1364, 1379, 1380, 1431, 1459, 1468, 1472, 1478, 1512, 3026, 3032, 3038, 3049, 3053, 3067, 3070, 3090, 3103, 3104, 3109, 3124, 3804
Zero-point energy: 538 kJ/mol
Entropy at 298.15 K (vibrations below 60 cm^-1 counted as 60): 494.0 J/(mol K)
Rotational constants (GHz): 0.698, 0.302, 0.276

C=C[C@H](OC/C=C\COC)C(C)=O, C10H16O3

Frequencies (harmonic, cm-1): 21, 40, 53, 68, 85, 110, 128, 146, 181, 202, 219, 269, 270, 315, 317, 380, 417, 448, 513, 519, 569, 591, 637, 672, 730, 828, 946, 949, 954, 966, 982, 999, 1004, 1015, 1018, 1029, 1046, 1103, 1126, 1163, 1169, 1190, 1220, 1226, 1261, 1281, 1302, 1322, 1328, 1363, 1380, 1391, 1402, 1444, 1445, 1475, 1476, 1486, 1495, 1498, 1516, 1519, 1691, 1709, 1783, 2952, 2990, 3027, 3046, 3047, 3072, 3092, 3120, 3123, 3140, 3142, 3158, 3161, 3162, 3175, 3262
Zero-point energy: 646 kJ/mol
Entropy at 298.15 K (vibrations below 60 cm^-1 counted as 60): 517.1 J/(mol K)
Rotational constants (GHz): 1.109, 0.522, 0.424

C=C[C@H]([SiH3])[S@](C)=O, C4H10OSSi

Frequencies (harmonic, cm-1): 60, 79, 108, 170, 197, 222, 236, 280, 330, 379, 408, 560, 610, 625, 700, 764, 845, 926, 938, 948, 952, 960, 968, 971, 1020, 1102, 1132, 1145, 1223, 1326, 1328, 1455, 1459, 1472, 1678, 2253, 2263, 2300, 3040, 3042, 3143, 3148, 3150, 3158, 3241
Zero-point energy: 337 kJ/mol
Entropy at 298.15 K (vibrations below 60 cm^-1 counted as 60): 408.7 J/(mol K)
Rotational constants (GHz): 1.966, 1.667, 0.986